Computed torsional profiles (isolated molecules, the rest relaxed at each angle, atoms numbered as in the SMILES, hydrogens last, ±0.1 kcal/mol):

**C/[N+]([O-])=C/CF**

| N2-C4-C5-F6 angle (degrees) | torsional energy (kcal/mol) |
| --- | --- |
| -150 | 0.6 |
| -120 | 1.3 |
| -90 | 1.5 |
| -60 | 2.9 |
| -30 | 7.0 |
| 0 | 10.9 |
| 30 | 7.0 |
| 60 | 2.9 |
| 90 | 1.5 |
| 120 | 1.3 |
| 150 | 0.6 |
| 180 | 0.0 |

**C=C(C)[C@@H]1C[C@@H]1S(C)(=O)=O**

| C5-C6-S7-C8 angle (degrees) | torsional energy (kcal/mol) |
| --- | --- |
| -150 | 0.0 |
| -120 | 1.0 |
| -90 | 5.8 |
| -60 | 6.5 |
| -30 | 4.0 |
| 0 | 6.2 |
| 30 | 5.1 |
| 60 | 3.1 |
| 90 | 1.5 |
| 120 | 3.2 |
| 150 | 5.0 |
| 180 | 3.1 |